**Conformers, computed (gas phase, atoms numbered as in the SMILES, hydrogens last, ±0.004 eV)**

**C=C[C@@H](N/C=C\C(=O)O)c1ccc(OC)cc1**

{"conformer": "1", "shape": "C1-C2-C3-N4 -5°; C2-C3-N4-C5 86°; C3-N4-C5-C6 -166°; C5-C6-C7-O8 0°; C6-C7-O9-H25 180°; hydrogen bond N4-H···O8 1.95 Å", "delta_e_ev": 0.000}
{"conformer": "2", "shape": "C1-C2-C3-N4 118°; C2-C3-N4-C5 171°; C3-N4-C5-C6 169°; C5-C6-C7-O8 0°; C6-C7-O9-H25 180°; hydrogen bond N4-H···O8 1.97 Å", "delta_e_ev": 0.007}
{"conformer": "3", "shape": "C1-C2-C3-N4 121°; C2-C3-N4-C5 -52°; C3-N4-C5-C6 -169°; C5-C6-C7-O8 -1°; C6-C7-O9-H25 180°; hydrogen bond N4-H···O8 1.97 Å", "delta_e_ev": 0.008}
{"conformer": "4", "shape": "C1-C2-C3-N4 -126°; C2-C3-N4-C5 39°; C3-N4-C5-C6 167°; C5-C6-C7-O8 1°; C6-C7-O9-H25 180°; hydrogen bond N4-H···O8 1.95 Å", "delta_e_ev": 0.009}
{"conformer": "5", "shape": "C1-C2-C3-N4 119°; C2-C3-N4-C5 173°; C3-N4-C5-C6 168°; C5-C6-C7-O8 0°; C6-C7-O9-H25 180°; hydrogen bond N4-H···O8 1.97 Å", "delta_e_ev": 0.010}

**CC(C)(Br)CN**

{"conformer": "1", "shape": "C1-C2-C5-N6 178°; C2-C5-N6-H15 -57°", "delta_e_ev": 0.000}
{"conformer": "2", "shape": "C1-C2-C5-N6 -179°; C2-C5-N6-H15 173°", "delta_e_ev": 0.004}
{"conformer": "3", "shape": "C1-C2-C5-N6 65°; C2-C5-N6-H15 -157°", "delta_e_ev": 0.040}
{"conformer": "4", "shape": "C1-C2-C5-N6 -64°; C2-C5-N6-H15 -60°", "delta_e_ev": 0.048}
{"conformer": "5", "shape": "C1-C2-C5-N6 52°; C2-C5-N6-H15 156°", "delta_e_ev": 0.109}

16
CC(C)(Br)CN conformer 1, 0.000 eV
C -1.24 -1.27 -0.03
C -0.02 -0.39 0.17
C 0.98 -0.57 -0.95
Br 0.86 -0.99 1.85
C -0.44 1.07 0.37
N 0.60 2.05 0.62
H -1.75 -0.96 -0.95
H -0.96 -2.31 -0.12
H -1.94 -1.16 0.80
H 1.26 -1.61 -1.06
H 1.89 0.01 -0.77
H 0.53 -0.23 -1.88
H -0.98 1.36 -0.54
H -1.16 1.11 1.19
H 1.13 1.79 1.44
H 1.24 2.11 -0.16

16
CC(C)(Br)CN conformer 2, 0.004 eV
C -0.70 -0.06 1.63
C -0.01 -0.33 0.31
C -0.92 -1.06 -0.66
Br 1.53 -1.52 0.70
C 0.56 0.96 -0.27
N 1.22 0.75 -1.55
H -1.04 -0.98 2.09
H -1.57 0.58 1.45
H -0.04 0.46 2.32
H -1.78 -0.43 -0.88
H -0.40 -1.27 -1.59
H -1.28 -1.99 -0.22
H 1.19 1.42 0.49
H -0.30 1.62 -0.44
H 1.48 1.63 -1.96
H 2.07 0.22 -1.41

16
CC(C)(Br)CN conformer 3, 0.040 eV
C -1.59 0.01 0.33
C -0.25 -0.56 -0.09
C 0.61 -0.92 1.11
Br -0.59 -2.23 -1.09
C 0.48 0.36 -1.06
N 0.83 1.61 -0.40
H -2.11 -0.68 1.00
H -1.42 0.96 0.84
H -2.23 0.19 -0.54
H 0.79 -0.01 1.69
H 0.10 -1.64 1.75
H 1.56 -1.34 0.80
H 1.35 -0.18 -1.46
H -0.18 0.57 -1.90
H 0.96 2.34 -1.09
H 1.70 1.52 0.10

16
CC(C)(Br)CN conformer 4, 0.048 eV
C 0.96 -1.21 0.14
C 0.45 0.12 -0.38
C -0.65 -0.07 -1.41
Br 1.96 1.02 -1.28
C 0.03 1.06 0.75
N -1.08 0.61 1.57
H 0.15 -1.76 0.61
H 1.35 -1.82 -0.67
H 1.76 -1.06 0.87
H -0.29 -0.67 -2.25
H -0.99 0.89 -1.80
H -1.49 -0.59 -0.96
H 0.89 1.23 1.40
H -0.24 2.03 0.32
H -1.92 0.48 1.03
H -0.87 -0.26 2.04

**C=C[C@@H](NC(C)=O)OC(=O)CN**

{"conformer": "1", "shape": "C1-C2-C3-N4 -116°; C2-C3-N4-C5 -160°; C3-N4-C5-C6 -171°; C2-C3-O8-C9 92°; C3-O8-C9-O10 -5°", "delta_e_ev": 0.000}
{"conformer": "2", "shape": "C1-C2-C3-N4 -116°; C2-C3-N4-C5 -159°; C3-N4-C5-C6 -172°; C2-C3-O8-C9 92°; C3-O8-C9-O10 -5°", "delta_e_ev": 0.001}
{"conformer": "3", "shape": "C1-C2-C3-N4 16°; C2-C3-N4-C5 -156°; C3-N4-C5-C6 -172°; C2-C3-O8-C9 84°; C3-O8-C9-O10 -5°", "delta_e_ev": 0.007}
{"conformer": "4", "shape": "C1-C2-C3-N4 131°; C2-C3-N4-C5 -162°; C3-N4-C5-C6 -175°; C2-C3-O8-C9 90°; C3-O8-C9-O10 -3°", "delta_e_ev": 0.018}
{"conformer": "5", "shape": "C1-C2-C3-N4 133°; C2-C3-N4-C5 -164°; C3-N4-C5-C6 12°; C2-C3-O8-C9 90°; C3-O8-C9-O10 3°", "delta_e_ev": 0.063}